Conformers, computed (isolated molecules, atoms numbered as in the SMILES, hydrogens last, ±0.1 kcal/mol)

N#CCC(=O)/C=C/CC=O:

conformer: shape | relative energy (kcal/mol)
1: C2-C3-C4-O5 119°; C3-C4-C6-C7 -3°; C6-C7-C8-C9 127°; C7-C8-C9-O10 1° | 0.00
2: C2-C3-C4-O5 146°; C3-C4-C6-C7 -171°; C6-C7-C8-C9 -125°; C7-C8-C9-O10 0° | 0.73
3: C2-C3-C4-O5 -145°; C3-C4-C6-C7 -179°; C6-C7-C8-C9 -128°; C7-C8-C9-O10 -5° | 0.95
4: C2-C3-C4-O5 1°; C3-C4-C6-C7 -1°; C6-C7-C8-C9 -129°; C7-C8-C9-O10 -5° | 1.12
5: C2-C3-C4-O5 115°; C3-C4-C6-C7 -6°; C6-C7-C8-C9 -143°; C7-C8-C9-O10 -10° | 1.46

17
N#CCC(=O)/C=C/CC=O conformer 1, 0.00 kcal/mol
N 0.724 0.119 -3.273
C 0.450 0.921 -2.487
C 0.115 1.920 -1.475
C 0.948 1.766 -0.197
O 1.666 2.676 0.155
C 0.839 0.528 0.593
C 0.008 -0.477 0.303
C -0.101 -1.721 1.116
C -1.519 -2.021 1.537
O -2.469 -1.346 1.230
H 0.310 2.915 -1.867
H -0.946 1.836 -1.238
H 1.488 0.494 1.459
H -0.641 -0.422 -0.561
H 0.526 -1.678 2.009
H 0.246 -2.586 0.540
H -1.644 -2.925 2.156

17
N#CCC(=O)/C=C/CC=O conformer 2, 0.73 kcal/mol
N 0.495 -2.377 3.039
C 1.248 -1.855 2.335
C 2.164 -1.174 1.426
C 1.547 0.035 0.715
O 2.248 0.992 0.476
C 0.127 -0.062 0.310
C -0.422 0.882 -0.459
C -1.842 0.861 -0.909
C -1.992 0.960 -2.408
O -1.069 1.050 -3.176
H 2.480 -1.882 0.656
H 3.050 -0.839 1.959
H -0.444 -0.918 0.646
H 0.197 1.710 -0.781
H -2.391 1.708 -0.483
H -2.363 -0.038 -0.571
H -3.033 0.946 -2.774

17
N#CCC(=O)/C=C/CC=O conformer 3, 0.95 kcal/mol
N 1.805 0.236 -3.265
C 1.924 0.891 -2.320
C 2.046 1.691 -1.106
C 0.920 1.455 -0.094
O 0.529 2.386 0.573
C 0.406 0.075 0.044
C -0.592 -0.196 0.889
C -1.157 -1.560 1.090
C -2.659 -1.612 0.951
O -3.358 -0.644 0.789
H 2.067 2.750 -1.349
H 2.989 1.438 -0.617
H 0.849 -0.699 -0.570
H -1.024 0.619 1.457
H -0.718 -2.287 0.404
H -0.931 -1.921 2.100
H -3.098 -2.622 1.021

17
N#CCC(=O)/C=C/CC=O conformer 4, 1.12 kcal/mol
N -0.681 0.878 -4.663
C -0.572 0.572 -3.554
C -0.438 0.144 -2.167
C -0.357 1.326 -1.202
O -0.423 2.467 -1.597
C -0.191 1.027 0.234
C -0.117 -0.203 0.749
C 0.069 -0.483 2.202
C 1.194 -1.454 2.467
O 1.817 -2.013 1.600
H 0.455 -0.474 -2.064
H -1.292 -0.482 -1.903
H -0.122 1.907 0.863
H -0.170 -1.072 0.105
H -0.834 -0.932 2.630
H 0.250 0.432 2.770
H 1.414 -1.641 3.532

N#CCC(=O)/C=C\CC=O:

1: C2-C3-C4-O5 -138°; C3-C4-C6-C7 142°; C6-C7-C8-C9 -60°; C7-C8-C9-O10 11° | 0.00
2: C2-C3-C4-O5 -139°; C3-C4-C6-C7 152°; C6-C7-C8-C9 -61°; C7-C8-C9-O10 7° | 0.06
3: C2-C3-C4-O5 -137°; C3-C4-C6-C7 176°; C6-C7-C8-C9 -71°; C7-C8-C9-O10 -4° | 0.10
4: C2-C3-C4-O5 135°; C3-C4-C6-C7 -164°; C6-C7-C8-C9 -83°; C7-C8-C9-O10 -125° | 0.46

17
N#CCC(=O)/C=C\CC=O conformer 1, 0.00 kcal/mol
N 0.067 -2.501 -3.213
C 0.271 -2.324 -2.089
C 0.537 -2.058 -0.679
C 0.793 -0.582 -0.378
O 1.685 -0.276 0.382
C -0.129 0.398 -0.995
C -0.539 1.501 -0.359
C -0.174 1.874 1.043
C -0.599 0.864 2.090
O -1.011 -0.245 1.863
H -0.336 -2.351 -0.092
H 1.395 -2.634 -0.340
H -0.518 0.165 -1.977
H -1.246 2.143 -0.868
H -0.613 2.833 1.321
H 0.907 1.976 1.162
H -0.489 1.219 3.129

17
N#CCC(=O)/C=C\CC=O conformer 2, 0.06 kcal/mol
N -0.698 -0.148 -4.037
C -0.855 0.411 -3.037
C -1.044 1.078 -1.754
C -0.848 0.155 -0.549
O -1.605 0.249 0.392
C 0.306 -0.766 -0.590
C 0.928 -1.212 0.508
C 0.592 -0.834 1.914
C 0.744 0.642 2.223
O 0.991 1.502 1.418
H -0.311 1.882 -1.663
H -2.040 1.510 -1.694
H 0.679 -1.047 -1.566
H 1.786 -1.856 0.367
H -0.444 -1.078 2.156
H 1.218 -1.377 2.624
H 0.602 0.891 3.288

17
N#CCC(=O)/C=C\CC=O conformer 3, 0.10 kcal/mol
N 0.266 4.081 -0.183
C -0.235 3.193 0.361
C -0.852 2.046 1.020
C -0.614 0.726 0.281
O -1.537 -0.051 0.156
C 0.758 0.471 -0.195
C 1.144 -0.671 -0.781
C 0.276 -1.859 -1.036
C -0.112 -2.617 0.217
O 0.276 -2.365 1.328
H -0.430 1.950 2.022
H -1.925 2.195 1.112
H 1.482 1.262 -0.052
H 2.184 -0.751 -1.071
H -0.660 -1.574 -1.518
H 0.776 -2.571 -1.696
H -0.795 -3.464 0.035

17
N#CCC(=O)/C=C\CC=O conformer 4, 0.46 kcal/mol
N 3.026 -2.193 1.479
C 2.463 -1.198 1.653
C 1.729 0.048 1.841
C 0.498 0.158 0.936
O -0.547 0.551 1.409
C 0.692 -0.179 -0.487
C -0.166 0.153 -1.464
C -1.489 0.836 -1.311
C -2.562 -0.176 -0.953
O -3.575 -0.322 -1.588
H 1.402 0.143 2.873
H 2.396 0.882 1.611
H 1.614 -0.683 -0.746
H 0.108 -0.128 -2.474
H -1.784 1.330 -2.233
H -1.453 1.554 -0.491
H -2.352 -0.779 -0.055

O=[N+]([O-])c1ccc(Oc2nnc(/C=C/S)o2)nn1:

1: O1-N2-C4-C5 -176°; C6-C7-O8-C9 -178°; C7-O8-C9-N10 106°; N11-C12-C13-C14 -178°; C13-C14-S15-H23 0° | 0.00
2: O1-N2-C4-C5 9°; C6-C7-O8-C9 2°; C7-O8-C9-N10 3°; N11-C12-C13-C14 -180°; C13-C14-S15-H23 0° | 0.01
3: O1-N2-C4-C5 175°; C6-C7-O8-C9 -180°; C7-O8-C9-N10 107°; N11-C12-C13-C14 -179°; C13-C14-S15-H23 -1° | 0.01
4: O1-N2-C4-C5 -173°; C6-C7-O8-C9 0°; C7-O8-C9-N10 3°; N11-C12-C13-C14 -2°; C13-C14-S15-H23 0° | 0.97
5: O1-N2-C4-C5 175°; C6-C7-O8-C9 2°; C7-O8-C9-N10 0°; N11-C12-C13-C14 -2°; C13-C14-S15-H23 177° | 1.10

O=[N+]([O-])c1ccc(Oc2nnc(/C=C\S)o2)nn1:

1: O1-N2-C4-C5 177°; C6-C7-O8-C9 180°; C7-O8-C9-N10 106°; N11-C12-C13-C14 0°; C13-C14-S15-H23 0° | 0.00
2: O1-N2-C4-C5 174°; C6-C7-O8-C9 179°; C7-O8-C9-N10 -105°; N11-C12-C13-C14 -1°; C13-C14-S15-H23 1° | 0.00
3: O1-N2-C4-C5 -3°; C6-C7-O8-C9 3°; C7-O8-C9-N10 -1°; N11-C12-C13-C14 0°; C13-C14-S15-H23 0° | 0.39
4: O1-N2-C4-C5 179°; C6-C7-O8-C9 4°; C7-O8-C9-N10 0°; N11-C12-C13-C14 179°; C13-C14-S15-H23 0° | 3.52

COC(CC(F)(F)F)(OC)c1ccc(C#N)cc1:

1: C1-O2-C3-C4 -57°; O2-C3-C4-C5 -59°; C3-C4-C5-F6 -63°; O2-C3-O9-C10 58°; O2-C3-C11-C12 13° | 0.00
2: C1-O2-C3-C4 -171°; O2-C3-C4-C5 -73°; C3-C4-C5-F6 171°; O2-C3-O9-C10 -60°; O2-C3-C11-C12 -153° | 1.67
3: C1-O2-C3-C4 62°; O2-C3-C4-C5 -106°; C3-C4-C5-F6 -69°; O2-C3-O9-C10 -56°; O2-C3-C11-C12 -15° | 3.10
4: C1-O2-C3-C4 170°; O2-C3-C4-C5 66°; C3-C4-C5-F6 -46°; O2-C3-O9-C10 -37°; O2-C3-C11-C12 -136° | 4.73

CP(C)CC=C=CC(F)(F)F:

1: C1-P2-C4-C5 -75°; P2-C4-C5-C6 112°; C6-C7-C8-F9 -121° | 0.00
2: C1-P2-C4-C5 -46°; P2-C4-C5-C6 -103°; C6-C7-C8-F9 2° | 0.23
3: C1-P2-C4-C5 -169°; P2-C4-C5-C6 -104°; C6-C7-C8-F9 122° | 0.92